## Calculated vibrations of C=CC[C@](N)(O)Cc1ccc(C(F)(F)F)cc1, C12H14F3NO (gas phase, harmonic)

Vibrational wavenumbers, cm⁻¹: 5, 36, 44, 51, 81, 101, 123, 175, 184, 241, 268, 292, 298, 348, 353, 399, 406, 411, 416, 428, 445, 480, 505, 558, 584, 605, 639, 646, 705, 754, 779, 812, 824, 837, 858, 871, 912, 919, 950, 957, 978, 992, 1002, 1035, 1040, 1048, 1091, 1120, 1135, 1173, 1175, 1203, 1207, 1228, 1238, 1265, 1285, 1317, 1327, 1340, 1356, 1359, 1371, 1431, 1450, 1455, 1478, 1488, 1560, 1628, 1651, 1668, 1690, 3050, 3060, 3105, 3116, 3141, 3150, 3186, 3197, 3209, 3212, 3236, 3503, 3597, 3828
Zero-point energy: 6.675 eV
Entropy at 298.15 K (vibrations below 60 cm^-1 counted as 60): 542.1 J/(mol K)
Rotational constants (GHz): 1.457, 0.171, 0.168